# Reaction thermochemistry (computed, isolated molecules, 298.15 K, ±5 kJ/mol)

reaction: ΔH (kJ/mol), ΔG (kJ/mol)
- CC(C)Oc1onnc1NC(=O)c1cc(C#N)cnn1 + O[N+](=O)[O-] = CC(C)Oc1onnc1NC(=O)c1cc(C#N)c([N+](=O)[O-])nn1 + O: -77.6, -71.7